# Geometry (computed, gas phase, Å, at the energy minimum)

## O=C(O)c1cc(CCO)ccc1Oc1cnc2csnc2c1, C15H12N2O4S

34
O=C(O)c1cc(CCO)ccc1Oc1cnc2csnc2c1 C15H12N2O4S
S -2.64 -5.40 -1.24
C 1.48 1.52 -0.64
H 4.39 0.70 0.78
N -4.25 -2.22 0.16
C -2.18 -0.95 0.27
C -1.40 -1.95 -0.23
C -0.69 1.68 -1.78
C -3.95 -4.50 -0.70
H 0.03 -0.36 2.39
H 4.13 1.64 -0.69
C 1.81 0.46 1.48
H 5.14 3.01 1.11
H 2.45 0.15 2.29
C -2.07 -3.16 -0.54
H -0.33 -1.86 -0.38
N -1.49 -4.26 -1.03
H -2.27 1.43 -2.71
C -0.39 0.54 0.50
O -1.74 0.29 0.64
H 3.76 2.67 2.16
C 0.11 1.22 -0.61
C -3.60 -1.12 0.44
O -1.87 1.06 -1.91
C 2.34 1.13 0.38
C 3.80 1.50 0.34
C 4.07 2.79 1.12
H 1.86 2.05 -1.50
H 2.49 3.77 0.54
H -4.96 -4.87 -0.66
C 0.45 0.16 1.54
O -0.29 2.50 -2.56
O 3.44 3.91 0.53
C -3.49 -3.25 -0.33
H -4.15 -0.28 0.83

Rotational constants (GHz): 0.565, 0.123, 0.115

## O=C(O)c1cc(F)c(S)o1, C5H3FO3S

13
O=C(O)c1cc(F)c(S)o1 C5H3FO3S
O 0.39 -0.82 -0.20
H 0.97 -2.76 2.07
C 0.03 0.46 -0.42
C -1.12 -0.25 1.31
O 0.36 2.35 -1.77
H -1.36 1.85 0.53
F -1.95 -0.30 2.33
C 0.65 1.21 -1.52
S -0.18 -2.91 1.40
O 1.55 0.48 -2.20
C -0.91 0.88 0.48
H 1.89 1.06 -2.89
C -0.32 -1.26 0.88

Rotational constants (GHz): 2.202, 0.717, 0.543

## O=C(O)c1cc(NC(=O)[C@@H]2CNc3nnsc3[C@H]2[N+](=O)[O-])nnn1, C10H8N8O5S

32
O=C(O)c1cc(NC(=O)[C@@H]2CNc3nnsc3[C@H]2[N+](=O)[O-])nnn1 C10H8N8O5S
H 0.11 1.32 0.16
N -1.89 2.01 -0.84
O -0.76 -1.64 0.85
C -1.79 0.78 -0.32
H 1.24 1.39 2.32
O -5.25 -1.61 -0.77
C 2.76 0.76 -0.53
H 1.19 -1.08 2.39
C 2.81 -0.61 -0.53
C -2.83 -0.14 -0.38
S 3.66 -1.08 -1.92
H 1.62 -2.28 0.14
N 3.89 0.49 -2.41
H -2.79 -1.13 0.02
N -0.56 0.56 0.27
N 3.37 1.35 -1.60
H -5.88 1.02 -2.05
O -6.18 0.12 -1.82
C 1.29 -0.58 1.43
N -4.03 1.59 -1.53
C -3.95 0.36 -1.02
N -2.99 2.40 -1.44
H 2.85 0.65 2.22
H 2.49 2.44 0.51
C 2.19 -1.44 0.54
O 3.98 -2.91 0.71
N 2.10 1.52 0.42
O 3.44 -1.83 2.52
C -0.11 -0.61 0.82
N 3.30 -2.12 1.34
C 1.91 0.80 1.68
C -5.19 -0.49 -1.19

Rotational constants (GHz): 0.435, 0.113, 0.104

## O=C(O)c1cc(NC(F)F)no1, C5H4F2N2O3

16
O=C(O)c1cc(NC(F)F)no1 C5H4F2N2O3
H -1.23 -2.84 -0.55
C -0.48 -0.44 0.13
O 1.34 3.44 0.02
H -0.72 1.62 1.04
H 3.04 3.17 -1.50
F -0.72 -3.22 1.34
C 1.62 2.43 -0.57
C -0.21 0.93 0.39
H -1.87 -0.89 1.55
N 0.37 -0.96 -0.72
C -1.54 -2.58 0.46
O 2.62 2.31 -1.46
O 1.23 0.08 -1.08
N -1.53 -1.18 0.64
F -2.78 -3.03 0.71
C 0.86 1.17 -0.39

Rotational constants (GHz): 3.316, 0.383, 0.360

## O=C(O)c1cc(O)cc2c1c(OC(F)(F)F)cc1nscc12, C13H6F3NO4S

28
O=C(O)c1cc(O)cc2c1c(OC(F)(F)F)cc1nscc12 C13H6F3NO4S
H -3.13 -2.89 -0.68
N -2.52 -1.71 2.59
O 3.17 1.55 -1.00
C -2.78 -2.42 0.22
C -1.72 -1.54 0.39
C 0.04 -0.85 -2.83
H -1.58 -2.11 -2.27
C -0.80 -1.00 -0.58
H 2.05 3.43 -0.37
C 0.96 0.11 -2.42
C 0.16 -0.06 -0.14
C -1.63 -1.17 1.76
O 1.35 1.00 1.61
O -0.04 -1.28 -4.12
H -0.48 -0.09 3.26
F 1.32 1.32 3.82
S -3.51 -2.68 1.72
H 1.65 0.55 -3.14
C 1.01 0.52 -1.10
C -0.85 -1.38 -1.93
C 1.98 1.63 -0.84
C 0.25 0.22 1.28
C -0.59 -0.29 2.21
F 0.15 2.61 2.57
C 1.26 1.89 2.62
H 0.63 -0.84 -4.64
O 1.36 2.77 -0.50
F 2.30 2.71 2.50

Rotational constants (GHz): 0.321, 0.240, 0.143

## O=C(O)c1cc(S)c[nH]1, C5H5NO2S

14
O=C(O)c1cc(S)c[nH]1 C5H5NO2S
C -1.49 -0.63 -0.07
H -1.18 1.52 0.45
C 1.79 1.01 0.32
N 0.67 -1.09 -0.18
O 1.55 2.30 0.62
H -0.71 -2.67 -0.54
H 2.42 2.71 0.73
S -3.23 -0.86 -0.05
C 0.57 0.24 0.13
H -3.48 -0.40 -1.28
O 2.90 0.54 0.22
H 1.56 -1.56 -0.28
C -0.56 -1.63 -0.30
C -0.77 0.55 0.21

Rotational constants (GHz): 4.104, 0.719, 0.615